A distorted molecule, calculated positions (Å) and forces (kJ/mol/Å, ±0.9). Atoms in the order of the SMILES, hydrogens last

C=C(/C=C\CO)[S@](C)=O:

Energy above the relaxed shape: 29.2 kJ/mol

atom x y z Fx Fy Fz
C1 1.562 1.004 -1.502 3.1 -1.0 -2.6
C2 0.874 0.486 -0.483 -4.1 -1.0 6.2
C3 0.729 -0.946 -0.154 21.0 -11.2 7.0
C4 -0.360 -1.676 -0.422 68.0 44.1 77.0
C5 -1.557 -1.106 -1.051 -144.9 -357.5 -319.1
O6 -2.666 -1.044 -0.225 -0.8 69.2 73.3
S7 0.047 1.683 0.576 2.3 1.9 -0.3
C8 0.811 1.178 2.120 1.0 -0.8 -1.1
O9 -1.381 1.288 0.698 -2.8 -2.0 1.2
H10 1.608 2.074 -1.653 -0.3 -0.3 0.1
H11 2.086 0.366 -2.200 -0.7 1.0 1.2
H12 1.550 -1.397 0.390 8.6 -1.9 -7.8
H13 -0.386 -2.703 -0.079 -11.9 1.7 -7.4
H14 -1.378 -0.233 -1.632 26.1 101.4 -3.2
H15 -1.896 -1.904 -1.878 76.6 147.0 136.8
H16 -2.445 -0.274 0.316 -40.5 8.4 37.7
H17 1.888 1.327 2.055 -0.8 -0.3 0.1
H18 0.560 0.136 2.307 0.0 0.7 -0.1
H19 0.385 1.812 2.893 -0.3 0.4 1.0